## Enthalpies of isomers, calculated (isolated molecules, 298.15 K)

### C13H21N5O4S (±1 kcal/mol)

| isomer | enthalpy above the lowest of these (kcal/mol) |
| --- | --- |
| CC(=O)[C@@](C)(c1cncs1)[C@@H]1NC[C@](N)(OCC(N)=O)[C@H](N)O1 | 0.0 |
| CC(=O)N[C@@]1(C)CC[C@@H](O)[C@H](/N=N/c2ccc(S(N)(=O)=O)[nH]2)C1 | 20.0 |

### C6H10O2 (±0.18 kcal/mol)

| isomer | enthalpy above the lowest of these (kcal/mol) |
| --- | --- |
| CC/C=C/OC(C)=O | 0.1 |
| CC/C=C\OC(C)=O | 0.0 |

### C9H12O4 (±0.2 kcal/mol)

| isomer | enthalpy above the lowest of these (kcal/mol) |
| --- | --- |
| C=C[C@@H](O/C=C\CC(=O)O)C(C)=O | 0.2 |
| C=C[C@@H](O/C=C/CC(=O)O)C(C)=O | 0.0 |

### C8H12O2 (±0.2 kcal/mol)

| isomer | enthalpy above the lowest of these (kcal/mol) |
| --- | --- |
| OCC/C=C/C=C\[C@@H]1CO1 | 2.8 |
| OCC/C=C/C=C/[C@@H]1CO1 | 0.0 |
| OCC/C=C\C=C\[C@@H]1CO1 | 0.9 |
| OCC/C=C\C=C/[C@@H]1CO1 | 2.7 |

### C13H16O2S2 (±0.3 kcal/mol)

| isomer | enthalpy above the lowest of these (kcal/mol) |
| --- | --- |
| C=C[C@@H](Cc1ccccc1)S/C=C/S(C)(=O)=O | 0.0 |
| C=C[C@@H](Cc1ccccc1)S/C=C\S(C)(=O)=O | 2.0 |

### C10H12ClNO3 (±0.7 kcal/mol)

| isomer | enthalpy above the lowest of these (kcal/mol) |
| --- | --- |
| Nc1ccc(COC(=O)OCCCl)cc1 | 0.0 |
| COCC[C@@H](Cl)c1ccc([N+](=O)[O-])cc1 | 79.1 |
| COc1ccc(N[C@@H](CCl)C(=O)O)cc1 | 10.0 |
| COc1ccc([C@@H](NCCl)C(=O)O)cc1 | 9.0 |

### C5H9NO2S (±0.19 kcal/mol)

| isomer | enthalpy above the lowest of these (kcal/mol) |
| --- | --- |
| CSC/C=C\C[N+](=O)[O-] | 1.1 |
| CSC/C=C/C[N+](=O)[O-] | 0.0 |

### C13H12N8 (±0.9 kcal/mol)

| isomer | enthalpy above the lowest of these (kcal/mol) |
| --- | --- |
| C[C@@](/C=C/c1cccnn1)(c1ccnnc1)n1cnnn1 | 33.7 |
| CN(C/N=N/c1cccnc1)c1ncnc2ccnnc12 | 0.0 |